## Bond dissociation enthalpy by substituent (computed, isolated molecules, 298.15 K, machine-learned potential, ±2 kJ/mol)

substituent: molecule | product | bond dissociation enthalpy (kJ/mol)
- nitro: O=[N+]([O-])CSCC(F)(F)F | O=[N+]([O-])[CH]SCC(F)(F)F + [H] | 387
- chloro: FC(F)(F)CSCCl | FC(F)(F)CS[CH]Cl + [H] | 393
- ethyl: CCCSCC(F)(F)F | CC[CH]SCC(F)(F)F + [H] | 394
- cyano: N#CCSCC(F)(F)F | N#C[CH]SCC(F)(F)F + [H] | 364
- tert-butyl: CC(C)(C)CSCC(F)(F)F | CC(C)(C)[CH]SCC(F)(F)F + [H] | 395
- methylthio: CSCSCC(F)(F)F | CS[CH]SCC(F)(F)F + [H] | 382
- H: CSCC(F)(F)F | [CH2]SCC(F)(F)F + [H] | 398
- hydroxymethyl: OCCSCC(F)(F)F | OC[CH]SCC(F)(F)F + [H] | 398

- tert-butyl: CC(C)(C)N1CCC([N+](=O)[O-])C1 | CC(C)(C)N1[CH]CC([N+](=O)[O-])C1 + [H] | 377
- phenyl: O=[N+]([O-])C1CCN(c2ccccc2)C1 | O=[N+]([O-])C1C[CH]N(c2ccccc2)C1 + [H] | 378
- acetyl: CC(=O)N1CCC([N+](=O)[O-])C1 | CC(=O)N1[CH]CC([N+](=O)[O-])C1 + [H] | 384
- trifluoromethyl: O=[N+]([O-])C1CCN(C(F)(F)F)C1 | O=[N+]([O-])C1C[CH]N(C(F)(F)F)C1 + [H] | 397
- hydroxymethyl: O=[N+]([O-])C1CCN(CO)C1 | O=[N+]([O-])C1C[CH]N(CO)C1 + [H] | 387
- nitro: O=[N+]([O-])C1CCN([N+](=O)[O-])C1 | O=[N+]([O-])C1C[CH]N([N+](=O)[O-])C1 + [H] | 393
- methylsulfonyl: CS(=O)(=O)N1CCC([N+](=O)[O-])C1 | CS(=O)(=O)N1[CH]CC([N+](=O)[O-])C1 + [H] | 383
- acetamido: CC(=O)NN1CCC([N+](=O)[O-])C1 | CC(=O)NN1[CH]CC([N+](=O)[O-])C1 + [H] | 393